## Conformers (computed, gas phase, atoms numbered as in the SMILES, hydrogens last, ±0.1 kcal/mol)

### C=CCCSSCOC(C)=O

conformer: shape | energy above the lowest (kcal/mol)
- 1: C1-C2-C3-C4 -126°; C2-C3-C4-S5 63°; C3-C4-S5-S6 -179°; C4-S5-S6-C7 80°; S5-S6-C7-O8 48° | 0.00
- 2: C1-C2-C3-C4 116°; C2-C3-C4-S5 -180°; C3-C4-S5-S6 64°; C4-S5-S6-C7 78°; S5-S6-C7-O8 54° | 0.23
- 3: C1-C2-C3-C4 119°; C2-C3-C4-S5 -66°; C3-C4-S5-S6 -61°; C4-S5-S6-C7 -77°; S5-S6-C7-O8 -54° | 0.34
- 4: C1-C2-C3-C4 -2°; C2-C3-C4-S5 -180°; C3-C4-S5-S6 66°; C4-S5-S6-C7 86°; S5-S6-C7-O8 -73° | 1.10
- 5: C1-C2-C3-C4 -117°; C2-C3-C4-S5 -179°; C3-C4-S5-S6 -68°; C4-S5-S6-C7 94°; S5-S6-C7-O8 -169° | 1.50

### COC[C@H](C=O)/C=C/CN

- 1: C1-O2-C3-C4 171°; O2-C3-C4-C5 -69°; C3-C4-C5-O6 -26°; C3-C4-C7-C8 -129°; C7-C8-C9-N10 115° | 0.00
- 2: C1-O2-C3-C4 -178°; O2-C3-C4-C5 61°; C3-C4-C5-O6 85°; C3-C4-C7-C8 -125°; C7-C8-C9-N10 -1° | 0.09
- 3: C1-O2-C3-C4 179°; O2-C3-C4-C5 -56°; C3-C4-C5-O6 -86°; C3-C4-C7-C8 -105°; C7-C8-C9-N10 -123° | 0.15
- 4: C1-O2-C3-C4 -179°; O2-C3-C4-C5 -174°; C3-C4-C5-O6 -3°; C3-C4-C7-C8 105°; C7-C8-C9-N10 -121° | 0.16
- 5: C1-O2-C3-C4 -179°; O2-C3-C4-C5 -55°; C3-C4-C5-O6 -104°; C3-C4-C7-C8 -107°; C7-C8-C9-N10 116° | 0.31

### COC[C@H](C=O)/C=C\CN

- 1: C1-O2-C3-C4 -176°; O2-C3-C4-C5 -169°; C3-C4-C5-O6 -3°; C3-C4-C7-C8 -103°; C7-C8-C9-N10 100° | 0.00
- 2: C1-O2-C3-C4 -178°; O2-C3-C4-C5 -173°; C3-C4-C5-O6 -7°; C3-C4-C7-C8 -136°; C7-C8-C9-N10 -67° | 0.75
- 3: C1-O2-C3-C4 179°; O2-C3-C4-C5 62°; C3-C4-C5-O6 145°; C3-C4-C7-C8 -142°; C7-C8-C9-N10 -88° | 1.10
- 4: C1-O2-C3-C4 178°; O2-C3-C4-C5 60°; C3-C4-C5-O6 125°; C3-C4-C7-C8 -162°; C7-C8-C9-N10 -120° | 1.19
- 5: C1-O2-C3-C4 180°; O2-C3-C4-C5 59°; C3-C4-C5-O6 113°; C3-C4-C7-C8 -157°; C7-C8-C9-N10 126° | 1.30